# Enthalpies of homolysis (calculated, gas phase, 298.15 K, some bonds left out, ±0.02 eV)

## CSc1cc(C(F)(F)F)nc(C(N)=O)n1

bond	radicals formed	enthalpy of homolysis (eV)
C-F	CSc1cc([C](F)F)nc(C(N)=O)n1 + fluorine atom, [F]	5.135
N-H	CSc1cc(C(F)(F)F)nc(C([NH])=O)n1 + hydrogen atom, [H]	5.059
C-H	CSc1[c]c(C(F)(F)F)nc(C(N)=O)n1 + hydrogen atom, [H]	5.049
C-C	CSc1c[c]nc(C(N)=O)n1 + F[C](F)F	4.490
C-N	CSc1cc(C(F)(F)F)nc([C]=O)n1 + amino radical, [NH2]	4.490
C-C	CSc1cc(C(F)(F)F)n[c]n1 + N[C]=O	4.235
C-H	[CH2]Sc1cc(C(F)(F)F)nc(C(N)=O)n1 + hydrogen atom, [H]	4.154
C-S	C[S] + NC(=O)c1n[c]cc(C(F)(F)F)n1	3.800
C-S	methyl radical, [CH3] + NC(=O)c1nc([S])cc(C(F)(F)F)n1	3.474

## COC1CCN(C#N)C(=O)C1

bond	radicals formed	enthalpy of homolysis (eV)
C-N	COC1CC[N]C(=O)C1 + [C]#N	4.949
C-H	COC1[CH]CN(C#N)C(=O)C1 + hydrogen atom, [H]	4.386
C-H	[CH2]OC1CCN(C#N)C(=O)C1 + hydrogen atom, [H]	4.180
C-H	CO[C]1CCN(C#N)C(=O)C1 + hydrogen atom, [H]	4.125
C-H	COC1C[CH]N(C#N)C(=O)C1 + hydrogen atom, [H]	4.100
C-H	COC1[CH]C(=O)N(C#N)CC1 + hydrogen atom, [H]	4.092
C-O	methoxy radical, C[O] + N#CN1CC[CH]CC1=O	3.710
C-O	methyl radical, [CH3] + N#CN1CCC([O])CC1=O	3.700

## O=C(CO)Cc1ccc(Cl)cc1

bond	radicals formed	enthalpy of homolysis (eV)
C-H	O=C(CO)Cc1c[c]c(Cl)cc1 + hydrogen atom, [H]	4.959
C-H	O=C(CO)Cc1[c]cc(Cl)cc1 + hydrogen atom, [H]	4.887
O-H	[O]CC(=O)Cc1ccc(Cl)cc1 + hydrogen atom, [H]	4.627
C-C	[CH2]C(=O)CO + Clc1cc[c]cc1	4.199
C-Cl	O=C(CO)Cc1cc[c]cc1 + chlorine atom, [Cl]	4.192
C-O	[CH2]C(=O)Cc1ccc(Cl)cc1 + hydroxyl radical, [OH]	3.892
C-C	O=[C]Cc1ccc(Cl)cc1 + [CH2]O	3.578
C-H	O=C([CH]c1ccc(Cl)cc1)CO + hydrogen atom, [H]	3.573
C-H	O=C([CH]O)Cc1ccc(Cl)cc1 + hydrogen atom, [H]	3.490
C-C	O=[C]CO + [CH2]c1ccc(Cl)cc1	3.181

## CCC(C)c1ccc(N)cc1

bond	radicals formed	enthalpy of homolysis (eV)
C-H	CCC(C)c1c[c]c(N)cc1 + hydrogen atom, [H]	4.894
C-H	CCC(C)c1[c]cc(N)cc1 + hydrogen atom, [H]	4.871
C-N	CCC(C)c1cc[c]cc1 + amino radical, [NH2]	4.500
C-C	C[CH]CC + Nc1cc[c]cc1	4.415
C-H	[CH2]C(CC)c1ccc(N)cc1 + hydrogen atom, [H]	4.397
C-H	[CH2]CC(C)c1ccc(N)cc1 + hydrogen atom, [H]	4.396
C-H	C[CH]C(C)c1ccc(N)cc1 + hydrogen atom, [H]	4.285
C-C	methyl radical, [CH3] + [CH2]C(C)c1ccc(N)cc1	3.898
N-H	CCC(C)c1ccc([NH])cc1 + hydrogen atom, [H]	3.896
C-H	CC[C](C)c1ccc(N)cc1 + hydrogen atom, [H]	3.768
C-C	CC[CH]c1ccc(N)cc1 + methyl radical, [CH3]	3.317
C-C	ethyl radical, [CH2]C + C[CH]c1ccc(N)cc1	3.263

## CSc1nc(Br)ns1

bond	radicals formed	enthalpy of homolysis (eV)
C-H	[CH2]Sc1nc(Br)ns1 + hydrogen atom, [H]	4.177
C-S	C[S] + Brc1n[c]sn1	3.915
C-Br	CSc1n[c]ns1 + bromine atom, [Br]	3.471
C-S	methyl radical, [CH3] + [S]c1nc(Br)ns1	3.169

## FCNCCl

bond	radicals formed	enthalpy of homolysis (eV)
C-F	fluorine atom, [F] + [CH2]NCCl	4.783
N-H	FC[N]CCl + hydrogen atom, [H]	4.400
C-H	F[CH]NCCl + hydrogen atom, [H]	4.324
C-H	FCN[CH]Cl + hydrogen atom, [H]	4.141
C-N	[CH2]F + [NH]CCl	4.002
C-N	[NH]CF + [CH2]Cl	3.712
C-Cl	[CH2]NCF + chlorine atom, [Cl]	3.461

## CCOc1nnc([N+](=O)[O-])c(OC2CCCNCC2)n1

bond	radicals formed	enthalpy of homolysis (eV)
C-O	CC[O] + O=[N+]([O-])c1nn[c]nc1OC1CCCNCC1	4.749
C-O	CCOc1n[c]c([N+](=O)[O-])nn1 + [O]C1CCCNCC1	4.626
C-H	[CH2]COc1nnc([N+](=O)[O-])c(OC2CCCNCC2)n1 + hydrogen atom, [H]	4.475
C-H	CCOc1nnc([N+](=O)[O-])c(OC2[CH]CNCCC2)n1 + hydrogen atom, [H]	4.314
C-H	C[CH]Oc1nnc([N+](=O)[O-])c(OC2CCCNCC2)n1 + hydrogen atom, [H]	4.269
C-H	CCOc1nnc([N+](=O)[O-])c(O[C]2CCCNCC2)n1 + hydrogen atom, [H]	4.267
C-H	CCOc1nnc([N+](=O)[O-])c(OC2[CH]CCNCC2)n1 + hydrogen atom, [H]	4.254
C-H	CCOc1nnc([N+](=O)[O-])c(OC2C[CH]CNCC2)n1 + hydrogen atom, [H]	4.183
C-H	CCOc1nnc([N+](=O)[O-])c(OC2C[CH]NCCC2)n1 + hydrogen atom, [H]	4.050
N-H	CCOc1nnc([N+](=O)[O-])c(OC2CCC[N]CC2)n1 + hydrogen atom, [H]	4.043
C-H	CCOc1nnc([N+](=O)[O-])c(OC2CC[CH]NCC2)n1 + hydrogen atom, [H]	4.009
C-C	methyl radical, [CH3] + [CH2]Oc1nnc([N+](=O)[O-])c(OC2CCCNCC2)n1	3.962
C-O	CCOc1nnc([N+](=O)[O-])c([O])n1 + [CH]1CCCNCC1	3.482
C-O	ethyl radical, [CH2]C + [O]c1nnc([N+](=O)[O-])c(OC2CCCNCC2)n1	3.388

## C#CCN(C)C=O

bond	radicals formed	enthalpy of homolysis (eV)
C-H	[C]#CCN(C)C=O + hydrogen atom, [H]	5.761
C-C	[C]#C + [CH2]N(C)C=O	5.003
C-H	C#CCN(C)[C]=O + hydrogen atom, [H]	4.083
C-H	C#CCN([CH2])C=O + hydrogen atom, [H]	4.082
C-N	C#CC[N]C + formyl radical, [CH]=O	4.075
C-N	C#CC[N]C=O + methyl radical, [CH3]	4.054
C-H	C#C[CH]N(C)C=O + hydrogen atom, [H]	3.536
C-N	C#C[CH2] + C[N]C=O	3.458